Conformers of N#Cc1cn[nH]c1NC(=O)[C@]1(CCO)C[C@H](OC(F)(F)F)[C@H](Cl)N1 (computed, isolated molecules, atoms numbered as in the SMILES, hydrogens last, machine-learned potential, ±0.1 kcal/mol):

conformer	shape	relative energy (kcal/mol)
1	N6-C7-N8-C9 -29°; C7-N8-C9-O10 13°; N8-C9-C11-C12 77°; C9-C11-C12-C13 -48°; C11-C12-C13-O14 -52°; hydrogen bond N6-H···O10 2.23 Å; hydrogen bond N8-H···O14 1.94 Å	0.00
2	N6-C7-N8-C9 -1°; C7-N8-C9-O10 2°; N8-C9-C11-C12 -135°; C9-C11-C12-C13 68°; C11-C12-C13-O14 69°; hydrogen bond N6-H···O10 2.08 Å; hydrogen bond N8-H···N24 2.12 Å; hydrogen bond N24-H···O14 2.03 Å	2.08
3	N6-C7-N8-C9 -1°; C7-N8-C9-O10 2°; N8-C9-C11-C12 -111°; C9-C11-C12-C13 -54°; C11-C12-C13-O14 81°; hydrogen bond N6-H···O10 2.11 Å; hydrogen bond N8-H···N24 2.08 Å; hydrogen bond O14-H···O10 1.97 Å	4.00
4	N6-C7-N8-C9 1°; C7-N8-C9-O10 1°; N8-C9-C11-C12 -120°; C9-C11-C12-C13 -179°; C11-C12-C13-O14 67°; hydrogen bond N6-H···O10 2.08 Å; hydrogen bond N8-H···N24 2.11 Å	5.21
5	N6-C7-N8-C9 -2°; C7-N8-C9-O10 2°; N8-C9-C11-C12 -126°; C9-C11-C12-C13 -172°; C11-C12-C13-O14 -176°; hydrogen bond N6-H···O10 2.09 Å; hydrogen bond N8-H···N24 2.12 Å	6.79